Conformers, calculated (gas phase, atoms numbered as in the SMILES, hydrogens last, machine-learned potential, ±0.004 eV)

O=[N+]([O-])C/C=C/C(F)F

conformer: shape | relative energy (eV)
- 1: O1-N2-C4-C5 -128°; N2-C4-C5-C6 121°; C5-C6-C7-F8 122° | 0.000
- 2: O1-N2-C4-C5 88°; N2-C4-C5-C6 -3°; C5-C6-C7-F8 5° | 0.041

O=[N+]([O-])C/C=C\C(F)F

- 1: O1-N2-C4-C5 77°; N2-C4-C5-C6 112°; C5-C6-C7-F8 98° | 0.000
- 2: O1-N2-C4-C5 -64°; N2-C4-C5-C6 -134°; C5-C6-C7-F8 -170° | 0.002
- 3: O1-N2-C4-C5 49°; N2-C4-C5-C6 143°; C5-C6-C7-F8 26° | 0.004

O=[N+]([O-])C/C=C/C1CC1

- 1: O1-N2-C4-C5 62°; N2-C4-C5-C6 115°; C5-C6-C7-C8 20° | 0.000
- 2: O1-N2-C4-C5 -109°; N2-C4-C5-C6 117°; C5-C6-C7-C8 -86° | 0.008
- 3: O1-N2-C4-C5 68°; N2-C4-C5-C6 114°; C5-C6-C7-C8 -24° | 0.020
- 4: O1-N2-C4-C5 -86°; N2-C4-C5-C6 1°; C5-C6-C7-C8 21° | 0.064
- 5: O1-N2-C4-C5 89°; N2-C4-C5-C6 0°; C5-C6-C7-C8 -35° | 0.097

O=[N+]([O-])C/C=C/C1CCC1

- 1: O1-N2-C4-C5 -68°; N2-C4-C5-C6 -116°; C5-C6-C7-C8 -128° | 0.000
- 2: O1-N2-C4-C5 -119°; N2-C4-C5-C6 118°; C5-C6-C7-C8 -127° | 0.001
- 3: O1-N2-C4-C5 110°; N2-C4-C5-C6 -113°; C5-C6-C7-C8 133° | 0.002
- 4: O1-N2-C4-C5 -120°; N2-C4-C5-C6 117°; C5-C6-C7-C8 117° | 0.008

O=[N+]([O-])C/C=C\C1CCC1

- 1: O1-N2-C4-C5 89°; N2-C4-C5-C6 -90°; C5-C6-C7-C8 -139° | 0.000
- 2: O1-N2-C4-C5 92°; N2-C4-C5-C6 -88°; C5-C6-C7-C8 -142° | 0.001
- 3: O1-N2-C4-C5 -76°; N2-C4-C5-C6 -106°; C5-C6-C7-C8 128° | 0.006
- 4: O1-N2-C4-C5 -75°; N2-C4-C5-C6 -115°; C5-C6-C7-C8 80° | 0.088

O=[N+]([O-])C/C=C\CO

- 1: O1-N2-C4-C5 106°; N2-C4-C5-C6 91°; C5-C6-C7-O8 -3°; C6-C7-O8-H15 -61°; hydrogen bond O8-H···O3 1.99 Å | 0.000
- 2: O1-N2-C4-C5 92°; N2-C4-C5-C6 89°; C5-C6-C7-O8 133°; C6-C7-O8-H15 -61° | 0.113
- 3: O1-N2-C4-C5 -79°; N2-C4-C5-C6 85°; C5-C6-C7-O8 142°; C6-C7-O8-H15 171° | 0.113
- 4: O1-N2-C4-C5 -77°; N2-C4-C5-C6 -120°; C5-C6-C7-O8 -59°; C6-C7-O8-H15 -60° | 0.134